Calculated forces (±0.9 kJ/mol/Å), one bond to hydrogen stretched or pressed. Atoms in the order of the SMILES, hydrogens last

molecule,bond,relaxed length (Å),length (Å),"force on H, away from its neighbour (kJ/mol/Å)",energy above the relaxed shape (kJ/mol)
C[Si](C)(C)[C@@H](O)/C=C/Oc1ccccc1,C1–H17,1.092,1.200,-253.8,15.3
CC(C)(C)[SiH2]OCC(N)=O,N9–H25,1.002,1.203,-499.1,61.3
O=C1NC(=O)[C@@H](B(O)O)[C@@H]1CCl,C11–H19,1.085,0.956,623.2,35.5
N/C=C\C=C/CN,C2–H10,1.083,1.407,-453.1,99.5